Calculated positions (Å), relaxed molecules. Atoms in the order of the SMILES, hydrogens last

| atom | x (Å) | y (Å) | z (Å) |
| --- | --- | --- | --- |
| O1 | -0.461 | -2.842 | -1.466 |
| C2 | -0.998 | -1.788 | -1.710 |
| C3 | -0.644 | -0.934 | -2.912 |
| C4 | 0.481 | -0.009 | -2.515 |
| C5 | 0.247 | 1.346 | -2.296 |
| C6 | 1.275 | 2.179 | -1.868 |
| C7 | 2.545 | 1.662 | -1.645 |
| C8 | 2.785 | 0.307 | -1.857 |
| C9 | 1.758 | -0.523 | -2.289 |
| S10 | -2.188 | -1.023 | -0.650 |
| C11 | -2.020 | -2.094 | 0.795 |
| C12 | -0.708 | -1.883 | 1.551 |
| C13 | -0.527 | -0.475 | 2.048 |
| C14 | 0.297 | 0.421 | 1.369 |
| C15 | 0.433 | 1.734 | 1.810 |
| C16 | -0.255 | 2.168 | 2.937 |
| C17 | -1.079 | 1.280 | 3.623 |
| C18 | -1.213 | -0.030 | 3.179 |
| H19 | -1.511 | -0.360 | -3.235 |
| H20 | -0.336 | -1.606 | -3.713 |
| H21 | -0.744 | 1.749 | -2.452 |
| H22 | 1.080 | 3.231 | -1.703 |
| H23 | 3.345 | 2.308 | -1.312 |
| H24 | 3.770 | -0.102 | -1.685 |
| H25 | 1.939 | -1.580 | -2.439 |
| H26 | -2.877 | -1.854 | 1.422 |
| H27 | -2.107 | -3.124 | 0.453 |
| H28 | 0.120 | -2.161 | 0.901 |
| H29 | -0.703 | -2.576 | 2.396 |
| H30 | 0.834 | 0.093 | 0.487 |
| H31 | 1.076 | 2.414 | 1.268 |
| H32 | -0.148 | 3.185 | 3.283 |
| H33 | -1.613 | 1.607 | 4.505 |
| H34 | -1.849 | -0.718 | 3.722 |

Bonds of each atom but hydrogen, with their lengths:
O1: C2 1.208
C2: O1 1.208, C3 1.516, S10 1.768
C3: C2 1.516, C4 1.510, H19 1.089, H20 1.090
C4: C3 1.510, C5 1.392, C9 1.395
C5: C4 1.392, C6 1.391, H21 1.081
C6: C5 1.391, C7 1.389, H22 1.083
C7: C6 1.389, C8 1.392, H23 1.081
C8: C7 1.392, C9 1.389, H24 1.080
C9: C4 1.395, C8 1.389, H25 1.083
S10: C2 1.768, C11 1.806
C11: S10 1.806, C12 1.529, H26 1.089, H27 1.089
C12: C11 1.529, C13 1.504, H28 1.089, H29 1.093
C13: C12 1.504, C14 1.394, C18 1.396
C14: C13 1.394, C15 1.392, H30 1.083
C15: C14 1.392, C16 1.390, H31 1.081
C16: C15 1.390, C17 1.392, H32 1.080
C17: C16 1.392, C18 1.390, H33 1.082
C18: C13 1.396, C17 1.390, H34 1.083

Double bond: O1=C2
Aromatic bonds: C4:C5, C4:C9, C5:C6, C6:C7, C7:C8, C8:C9, C13:C14, C13:C18, C14:C15, C15:C16, C16:C17, C17:C18

SMILES: O=C(Cc1ccccc1)SCCc1ccccc1


| atom | x (Å) | y (Å) | z (Å) |
| --- | --- | --- | --- |
| N1 | 1.001 | -4.437 | -1.156 |
| C2 | 0.780 | -3.269 | -0.429 |
| C3 | -0.318 | -3.165 | 0.429 |
| C4 | -0.497 | -2.026 | 1.199 |
| C5 | 0.405 | -0.965 | 1.136 |
| C6 | 0.185 | 0.263 | 1.961 |
| O7 | -0.702 | 1.203 | 1.296 |
| C8 | -0.114 | 2.046 | 0.439 |
| O9 | 1.070 | 2.093 | 0.217 |
| C10 | -1.126 | 2.927 | -0.196 |
| C11 | -0.765 | 3.874 | -1.066 |
| C12 | -1.780 | 4.745 | -1.679 |
| O13 | -1.519 | 5.625 | -2.467 |
| C14 | 1.500 | -1.073 | 0.279 |
| C15 | 1.689 | -2.210 | -0.492 |
| H16 | 1.563 | -4.317 | -1.982 |
| H17 | 0.174 | -4.977 | -1.344 |
| H18 | -1.021 | -3.984 | 0.498 |
| H19 | -1.351 | -1.962 | 1.861 |
| H20 | 1.120 | 0.771 | 2.178 |
| H21 | -0.335 | 0.028 | 2.885 |
| H22 | -2.162 | 2.772 | 0.076 |
| H23 | 0.272 | 4.025 | -1.336 |
| H24 | -2.822 | 4.546 | -1.372 |
| H25 | 2.202 | -0.253 | 0.211 |
| H26 | 2.546 | -2.282 | -1.149 |

Bonds of each atom but hydrogen, with their lengths:
N1: C2 1.393, H16 1.006, H17 1.005
C2: N1 1.393, C3 1.397, C15 1.397
C3: C2 1.397, C4 1.386, H18 1.082
C4: C3 1.386, C5 1.394, H19 1.082
C5: C4 1.394, C6 1.496, C14 1.395
C6: C5 1.496, O7 1.453, H20 1.086, H21 1.086
O7: C6 1.453, C8 1.338
C8: O7 1.338, O9 1.206, C10 1.484
O9: C8 1.206
C10: C8 1.484, C11 1.336, H22 1.082
C11: C10 1.336, C12 1.471, H23 1.082
C12: C11 1.471, O13 1.210, H24 1.104
O13: C12 1.210
C14: C5 1.395, C15 1.387, H25 1.082
C15: C2 1.397, C14 1.387, H26 1.082

Double bonds: C8=O9, C10=C11, C12=O13
Aromatic bonds: C2:C3, C2:C15, C3:C4, C4:C5, C5:C14, C14:C15

C10=C11 E: C8 and C12 on opposite sides

SMILES: Nc1ccc(COC(=O)/C=C/C=O)cc1


| atom | x (Å) | y (Å) | z (Å) |
| --- | --- | --- | --- |
| C1 | -0.694 | -2.728 | -3.258 |
| S2 | -1.118 | -3.009 | -1.531 |
| O3 | -2.467 | -2.437 | -1.323 |
| C4 | 0.052 | -1.864 | -0.857 |
| C5 | -0.389 | -0.821 | -0.142 |
| C6 | 0.472 | 0.138 | 0.509 |
| C7 | -0.007 | 1.180 | 1.219 |
| C8 | 0.826 | 2.153 | 1.881 |
| C9 | 0.318 | 3.184 | 2.579 |
| S10 | 1.205 | 4.425 | 3.424 |
| H11 | -0.884 | -1.683 | -3.490 |
| H12 | -1.335 | -3.378 | -3.849 |
| H13 | 0.351 | -2.987 | -3.419 |
| H14 | 1.099 | -2.107 | -0.993 |
| H15 | -1.464 | -0.696 | -0.053 |
| H16 | 1.544 | 0.005 | 0.416 |
| H17 | -1.083 | 1.303 | 1.306 |
| H18 | 1.901 | 2.030 | 1.803 |
| H19 | -0.754 | 3.313 | 2.660 |
| H20 | 2.428 | 3.977 | 3.120 |

Bonds of each atom but hydrogen, with their lengths:
C1: S2 1.800, H11 1.087, H12 1.088, H13 1.089
S2: C1 1.800, O3 1.480, C4 1.770
O3: S2 1.480
C4: S2 1.770, C5 1.339, H14 1.083
C5: C4 1.339, C6 1.444, H15 1.086
C6: C5 1.444, C7 1.349, H16 1.084
C7: C6 1.349, C8 1.442, H17 1.086
C8: C7 1.442, C9 1.345, H18 1.085
C9: C8 1.345, S10 1.744, H19 1.083
S10: C9 1.744, H20 1.337

Double bonds: S2=O3, C4=C5, C6=C7, C8=C9

C4=C5 E: S2 and C6 on opposite sides
C6=C7 E: C5 and C8 on opposite sides
C8=C9 E: C7 and S10 on opposite sides

SMILES: C[S@](=O)/C=C/C=C/C=C/S


| atom | x (Å) | y (Å) | z (Å) |
| --- | --- | --- | --- |
| C1 | 0.761 | -1.673 | 2.769 |
| O2 | 1.205 | -1.092 | 1.537 |
| C3 | 0.554 | 0.013 | 1.181 |
| O4 | -0.289 | 0.539 | 1.875 |
| C5 | 1.041 | 0.568 | -0.129 |
| C6 | -0.084 | 0.958 | -1.095 |
| N7 | 0.512 | 1.666 | -2.196 |
| O8 | -1.045 | 1.781 | -0.442 |
| C9 | -0.780 | -0.275 | -1.661 |
| N10 | -1.375 | -1.054 | -0.583 |
| H11 | 1.403 | -2.530 | 2.932 |
| H12 | -0.277 | -1.978 | 2.677 |
| H13 | 0.857 | -0.958 | 3.582 |
| H14 | 1.611 | 1.471 | 0.105 |
| H15 | 1.707 | -0.141 | -0.612 |
| H16 | 0.884 | 2.546 | -1.861 |
| H17 | -0.209 | 1.899 | -2.868 |
| H18 | -1.041 | 1.558 | 0.501 |
| H19 | -0.040 | -0.889 | -2.172 |
| H20 | -1.505 | 0.075 | -2.405 |
| H21 | -1.725 | -1.933 | -0.937 |
| H22 | -2.164 | -0.552 | -0.196 |

Bonds of each atom but hydrogen, with their lengths:
C1: O2 1.433, H11 1.083, H12 1.086, H13 1.087
O2: C1 1.433, C3 1.331
C3: O2 1.331, O4 1.212, C5 1.504
O4: C3 1.212
C5: C3 1.504, C6 1.533, H14 1.093, H15 1.086
C6: C5 1.533, N7 1.438, O8 1.424, C9 1.525
N7: C6 1.438, H16 1.012, H17 1.013
O8: C6 1.424, H18 0.969
C9: C6 1.525, N10 1.457, H19 1.089, H20 1.096
N10: C9 1.457, H21 1.010, H22 1.012

Double bond: C3=O4

SMILES: COC(=O)C[C@](N)(O)CN


| atom | x (Å) | y (Å) | z (Å) |
| --- | --- | --- | --- |
| C1 | 2.243 | 0.230 | -2.179 |
| C2 | 1.428 | -0.482 | -1.645 |
| C3 | 0.486 | -1.345 | -1.025 |
| C4 | -0.508 | -0.928 | -0.242 |
| O5 | -0.696 | 0.430 | -0.039 |
| S6 | -1.388 | 0.888 | 1.311 |
| O7 | -1.629 | 2.266 | 1.139 |
| O8 | -2.385 | -0.043 | 1.668 |
| O9 | -0.226 | 0.682 | 2.350 |
| H10 | 2.951 | 0.862 | -2.654 |
| H11 | 0.565 | -2.409 | -1.198 |
| H12 | -1.231 | -1.573 | 0.234 |
| H13 | 0.389 | 1.423 | 2.281 |

Bonds of each atom but hydrogen, with their lengths:
C1: C2 1.207, H10 1.061
C2: C1 1.207, C3 1.420
C3: C2 1.420, C4 1.332, H11 1.081
C4: C3 1.332, O5 1.386, H12 1.080
O5: C4 1.386, S6 1.585
S6: O5 1.585, O7 1.409, O8 1.410, O9 1.572
O7: S6 1.409
O8: S6 1.410
O9: S6 1.572, H13 0.965

Double bonds: C3=C4, S6=O7, S6=O8
Triple bond: C1#C2

C3=C4 Z: C2 and O5 on the same side

SMILES: C#C/C=C\OS(=O)(=O)O


| atom | x (Å) | y (Å) | z (Å) |
| --- | --- | --- | --- |
| C1 | -0.289 | -0.137 | 2.799 |
| C2 | 0.496 | 0.158 | 1.763 |
| C3 | 0.062 | 1.002 | 0.602 |
| C4 | 0.008 | 0.215 | -0.669 |
| C5 | 0.350 | 0.529 | -1.967 |
| C6 | 0.022 | -0.629 | -2.696 |
| Cl7 | 0.215 | -0.860 | -4.378 |
| N8 | -0.474 | -1.593 | -1.940 |
| N9 | -0.474 | -1.048 | -0.708 |
| H10 | 0.061 | -0.756 | 3.611 |
| H11 | -1.298 | 0.249 | 2.864 |
| H12 | 1.503 | -0.242 | 1.720 |
| H13 | -0.920 | 1.432 | 0.812 |
| H14 | 0.754 | 1.832 | 0.454 |
| H15 | 0.765 | 1.449 | -2.338 |
| H16 | -0.781 | -1.600 | 0.072 |

Bonds of each atom but hydrogen, with their lengths:
C1: C2 1.333, H10 1.079, H11 1.082
C2: C1 1.333, C3 1.500, H12 1.084
C3: C2 1.500, C4 1.496, H13 1.092, H14 1.091
C4: C3 1.496, C5 1.379, N9 1.352
C5: C4 1.379, C6 1.407, H15 1.075
C6: C5 1.407, Cl7 1.709, N8 1.322
Cl7: C6 1.709
N8: C6 1.322, N9 1.347
N9: C4 1.352, N8 1.347, H16 1.004

Double bond: C1=C2
Aromatic bonds: C4:C5, C4:N9, C5:C6, C6:N8, N8:N9

SMILES: C=CCc1cc(Cl)n[nH]1